Computed conformers (gas phase, atoms numbered as in the SMILES, hydrogens last, ±0.4 kJ/mol)

C[Si](C)(C)[C@@H](N)C(=O)NCC1CCC1

{"conformer": "1", "shape": "C1-Si2-C5-N6 168°; Si2-C5-N6-H25 -42°; Si2-C5-C7-O8 73°; C5-C7-N9-C10 -179°; C7-N9-C10-C11 -94°", "delta_e_kj_per_mol": 0.00}
{"conformer": "2", "shape": "C1-Si2-C5-N6 42°; Si2-C5-N6-H25 -41°; Si2-C5-C7-O8 70°; C5-C7-N9-C10 176°; C7-N9-C10-C11 99°; hydrogen bond N9-H···N6 2.15 Å", "delta_e_kj_per_mol": 0.20}
{"conformer": "3", "shape": "C1-Si2-C5-N6 -77°; Si2-C5-N6-H25 -159°; Si2-C5-C7-O8 71°; C5-C7-N9-C10 178°; C7-N9-C10-C11 102°; hydrogen bond N9-H···N6 2.15 Å", "delta_e_kj_per_mol": 0.57}
{"conformer": "4", "shape": "C1-Si2-C5-N6 -77°; Si2-C5-N6-H25 -162°; Si2-C5-C7-O8 71°; C5-C7-N9-C10 175°; C7-N9-C10-C11 145°", "delta_e_kj_per_mol": 2.68}

C[Si](C)(C)CNC(=O)[C@@H](N)C(F)(F)F

{"conformer": "1", "shape": "C1-Si2-C5-N6 -177°; Si2-C5-N6-C7 -92°; C5-N6-C7-O8 -6°; N6-C7-C9-N10 154°; C7-C9-N10-H28 38°", "delta_e_kj_per_mol": 0.00}
{"conformer": "2", "shape": "C1-Si2-C5-N6 56°; Si2-C5-N6-C7 95°; C5-N6-C7-O8 6°; N6-C7-C9-N10 -24°; C7-C9-N10-H28 -68°", "delta_e_kj_per_mol": 0.47}
{"conformer": "3", "shape": "C1-Si2-C5-N6 -58°; Si2-C5-N6-C7 94°; C5-N6-C7-O8 2°; N6-C7-C9-N10 17°; C7-C9-N10-H28 -166°", "delta_e_kj_per_mol": 0.71}
{"conformer": "4", "shape": "C1-Si2-C5-N6 179°; Si2-C5-N6-C7 -94°; C5-N6-C7-O8 -3°; N6-C7-C9-N10 16°; C7-C9-N10-H28 -167°", "delta_e_kj_per_mol": 1.63}

C[Si](C)(C)CNC(=O)[C@@H](N)S(C)(=O)=O

{"conformer": "1", "shape": "C1-Si2-C5-N6 -59°; Si2-C5-N6-C7 93°; C5-N6-C7-O8 4°; N6-C7-C9-N10 6°; C7-C9-N10-H28 -166°", "delta_e_kj_per_mol": 0.00}
{"conformer": "2", "shape": "C1-Si2-C5-N6 -178°; Si2-C5-N6-C7 -91°; C5-N6-C7-O8 -8°; N6-C7-C9-N10 -178°; C7-C9-N10-H28 15°; hydrogen bond N6-H···O14 2.11 Å; hydrogen bond N10-H···O8 2.16 Å", "delta_e_kj_per_mol": 2.35}
{"conformer": "3", "shape": "C1-Si2-C5-N6 176°; Si2-C5-N6-C7 -95°; C5-N6-C7-O8 -3°; N6-C7-C9-N10 8°; C7-C9-N10-H28 -166°", "delta_e_kj_per_mol": 4.16}